## Vibrations (calculated, gas phase, harmonic)

### C1CN[C@H]2C[C@@H](SC[C@H]3C[C@H]4CCSCS[C@H]4C3)S[C@H]2C1, C16H27NS4

Vibrational wavenumbers, cm⁻¹: 12, 18, 22, 49, 62, 82, 102, 117, 132, 164, 171, 212, 221, 242, 264, 269, 282, 289, 311, 339, 355, 362, 398, 412, 419, 479, 493, 496, 526, 561, 600, 609, 622, 651, 687, 691, 705, 724, 764, 766, 782, 784, 819, 836, 848, 859, 872, 880, 895, 900, 914, 919, 950, 973, 985, 998, 1006, 1015, 1046, 1067, 1075, 1080, 1085, 1093, 1107, 1117, 1141, 1144, 1157, 1159, 1178, 1185, 1194, 1199, 1222, 1225, 1239, 1244, 1250, 1254, 1268, 1277, 1287, 1292, 1301, 1312, 1326, 1328, 1331, 1337, 1348, 1352, 1352, 1361, 1369, 1376, 1393, 1399, 1400, 1407, 1455, 1464, 1474, 1481, 1484, 1485, 1488, 1489, 1500, 1502, 1533, 3002, 3008, 3014, 3015, 3016, 3017, 3025, 3027, 3037, 3037, 3044, 3048, 3055, 3058, 3073, 3073, 3085, 3088, 3090, 3092, 3097, 3099, 3100, 3107, 3114, 3121, 3481
Zero-point energy: 261.0 kcal/mol
Entropy at 298.15 K (vibrations below 60 cm^-1 counted as 60): 628.0 J/(mol K)
Rotational constants (GHz): 0.653, 0.081, 0.080

### CC(C)(C)C1=CCC[C@H]1Cc1ccccc1, C16H22

Vibrational wavenumbers, cm⁻¹: 27, 38, 45, 83, 136, 153, 186, 222, 242, 258, 295, 308, 319, 332, 345, 368, 385, 404, 411, 470, 499, 569, 584, 629, 651, 673, 711, 754, 807, 818, 835, 847, 858, 881, 924, 934, 935, 945, 954, 960, 966, 986, 1003, 1009, 1018, 1044, 1049, 1050, 1058, 1074, 1098, 1106, 1154, 1172, 1198, 1222, 1225, 1235, 1239, 1242, 1273, 1300, 1310, 1325, 1337, 1342, 1354, 1363, 1373, 1395, 1399, 1425, 1483, 1486, 1489, 1491, 1492, 1498, 1507, 1508, 1513, 1528, 1532, 1631, 1653, 1673, 3017, 3025, 3027, 3032, 3038, 3048, 3056, 3081, 3099, 3102, 3106, 3107, 3109, 3110, 3113, 3115, 3163, 3168, 3184, 3193, 3202, 3206
Zero-point energy: 212.9 kcal/mol
Entropy at 298.15 K (vibrations below 60 cm^-1 counted as 60): 515.1 J/(mol K)
Rotational constants (GHz): 1.069, 0.289, 0.252

### CS[C@H]1NCN[C@H]2CC[C@]21CC[C@H]1CCCCC[C@@]1(N)[Si](C)(C)C, C19H39N3SSi

Vibrational wavenumbers, cm⁻¹: 18, 28, 38, 66, 82, 92, 99, 110, 124, 124, 140, 152, 167, 174, 182, 186, 192, 200, 206, 220, 232, 233, 241, 254, 257, 282, 285, 293, 295, 321, 327, 336, 356, 374, 397, 431, 455, 459, 490, 504, 516, 539, 556, 568, 621, 655, 660, 685, 692, 702, 721, 743, 745, 757, 766, 771, 778, 788, 792, 813, 843, 860, 867, 871, 875, 888, 900, 913, 921, 934, 953, 959, 973, 979, 983, 999, 1003, 1022, 1040, 1055, 1063, 1071, 1077, 1089, 1098, 1121, 1132, 1151, 1152, 1158, 1171, 1194, 1197, 1208, 1216, 1233, 1242, 1251, 1259, 1265, 1273, 1278, 1280, 1284, 1292, 1294, 1297, 1304, 1313, 1322, 1336, 1342, 1350, 1359, 1361, 1371, 1379, 1390, 1391, 1401, 1405, 1410, 1415, 1459, 1461, 1466, 1470, 1473, 1473, 1477, 1478, 1484, 1484, 1489, 1491, 1492, 1496, 1497, 1500, 1510, 1510, 1514, 1518, 1646, 2940, 2976, 2996, 3000, 3020, 3020, 3022, 3023, 3026, 3030, 3033, 3037, 3038, 3043, 3046, 3050, 3058, 3063, 3073, 3073, 3078, 3082, 3088, 3092, 3096, 3100, 3107, 3108, 3116, 3119, 3120, 3120, 3129, 3138, 3143, 3453, 3516, 3517, 3564
Zero-point energy: 355.9 kcal/mol
Entropy at 298.15 K (vibrations below 60 cm^-1 counted as 60): 739.5 J/(mol K)
Rotational constants (GHz): 0.338, 0.123, 0.112